# Reaction energies (computed, gas phase, 298.15 K, from a machine-learned potential, ±3 kJ/mol)

reaction	type	ΔH (kJ/mol)	ΔG (kJ/mol)	log10 K
[O-][O+]=CCF + ClCl -> [O-][O+]=CC(F)Cl + Cl	chlorination of a saturated carbon	-104.1	-102.1	17.9
FPCOC(F)(F)F + ClCl -> FPC(Cl)OC(F)(F)F + Cl	chlorination of a saturated carbon	-114.6	-111.5	19.5
C=CCCO[SiH3] + O -> CC(O)CCO[SiH3]	addition of water to the C=C bond	-54.2	-4.0	0.7
CC1CCCCC1=O + ClCl -> CC1CCCC(Cl)C1=O + Cl	chlorination of a saturated carbon	-121.1	-118.4	20.7
CCCCOP(=O)(O)O + ClCl -> CCC(Cl)COP(=O)(O)O + Cl	chlorination of a saturated carbon	-129.0	-126.5	22.2
NCCC=NCF + ClCl -> NCC(Cl)C=NCF + Cl	chlorination of a saturated carbon	-121.1	-120.7	21.1
CC(=O)SCS(C)=O + ClCl -> CC(=O)SCS(=O)CCl + Cl	chlorination of a saturated carbon	-97.5	-94.0	16.5
CCc1cn(C)cn1 + O[N+](=O)[O-] -> CCc1ncn(C)c1[N+](=O)[O-] + O	nitration of the aromatic ring with nitric acid	-120.0	-110.4	19.3